**Computed tautomeric equilibria (gas phase, 298.15 K, from a machine-learned potential, ±0.014 eV)**

tautomer A: tautomer B | ΔH (A to B) (eV) | ΔG (A to B) (eV)
- NCC=CC#CO: NCC=CC=C=O | -1.356 | -1.307
- CCN=C(O)OCBr: CCNC(=O)OCBr | -0.866 | -0.865
- OC=CC=CC(F)(F)F: O=CCC=CC(F)(F)F | -0.102 | -0.117
- CCN=C(O)NC: CCNC(=O)NC | -0.739 | -0.736
- CCNC(O)=NC: CCNC(=O)NC | -0.741 | -0.747